Computed acidities (isolated molecules, 298.15 K, from a machine-learned potential, ±0.4 kcal/mol)

SCC=CCBr

ion formed: atom; deprotonation enthalpy (kcal/mol)
- [S-]CC=CCBr: S; 346.6

C#CC1CC(N)OC1=O

- C#C[C-]1CC(N)OC1=O: C; 348.1
- [C-]#CC1CC(N)OC1=O: C; 369.0